**Vibrations (computed, gas phase, harmonic)**

**CCCC(=O)OC, C5H10O2**

Harmonic vibrations (cm^-1): 35, 108, 156, 175, 191, 259, 313, 369, 470, 593, 662, 794, 885, 898, 916, 1033, 1072, 1110, 1140, 1186, 1215, 1238, 1263, 1309, 1382, 1408, 1420, 1469, 1480, 1492, 1497, 1508, 1509, 1517, 1795, 3039, 3046, 3056, 3065, 3091, 3102, 3118, 3126, 3146, 3180
Zero-point energy: 92.7 kcal/mol
Entropy at 298.15 K (vibrations below 60 cm^-1 counted as 60): 373.7 J/(mol K)
Rotational constants (GHz): 6.017, 1.445, 1.361

**CCCCC=O, C5H10O**

Harmonic vibrations (cm^-1): 81, 107, 148, 240, 257, 270, 412, 662, 706, 759, 857, 895, 909, 998, 1039, 1079, 1145, 1155, 1244, 1278, 1334, 1339, 1388, 1408, 1418, 1424, 1454, 1487, 1502, 1508, 1515, 1782, 2919, 3020, 3026, 3034, 3039, 3056, 3075, 3091, 3111, 3116
Zero-point energy: 89.0 kcal/mol
Entropy at 298.15 K (vibrations below 60 cm^-1 counted as 60): 352.1 J/(mol K)
Rotational constants (GHz): 6.964, 1.927, 1.666

**CCCCCC(F)(F)F, C6H11F3**

Harmonic vibrations (cm^-1): 48, 61, 93, 134, 138, 206, 249, 292, 366, 381, 466, 544, 570, 664, 737, 764, 851, 852, 918, 971, 1035, 1073, 1074, 1088, 1135, 1190, 1216, 1261, 1276, 1300, 1317, 1340, 1354, 1364, 1411, 1419, 1433, 1485, 1494, 1499, 1508, 1512, 1520, 3014, 3028, 3035, 3045, 3046, 3068, 3069, 3091, 3109, 3117, 3123
Zero-point energy: 104.9 kcal/mol
Entropy at 298.15 K (vibrations below 60 cm^-1 counted as 60): 419.3 J/(mol K)
Rotational constants (GHz): 4.417, 0.547, 0.541

**CCCCCC1CC1, C8H16**

Harmonic vibrations (cm^-1): 55, 65, 97, 130, 146, 224, 247, 294, 369, 413, 486, 735, 756, 780, 811, 837, 857, 909, 928, 957, 997, 1034, 1047, 1070, 1075, 1078, 1091, 1138, 1152, 1202, 1213, 1228, 1250, 1262, 1304, 1328, 1334, 1339, 1383, 1412, 1417, 1431, 1472, 1488, 1491, 1498, 1507, 1509, 1518, 1519, 3008, 3010, 3018, 3027, 3034, 3036, 3046, 3062, 3075, 3107, 3113, 3139, 3145, 3151, 3226, 3239
Zero-point energy: 140.6 kcal/mol
Entropy at 298.15 K (vibrations below 60 cm^-1 counted as 60): 408.4 J/(mol K)
Rotational constants (GHz): 8.053, 0.626, 0.611

**CCCCCCc1ccccc1, C12H18**

Harmonic vibrations (cm^-1): 29, 40, 48, 96, 121, 138, 177, 222, 247, 326, 351, 382, 411, 465, 504, 577, 629, 711, 734, 748, 763, 792, 851, 859, 884, 908, 927, 975, 987, 1003, 1013, 1019, 1042, 1050, 1074, 1090, 1092, 1131, 1140, 1172, 1198, 1217, 1232, 1241, 1280, 1300, 1329, 1335, 1337, 1348, 1360, 1375, 1398, 1414, 1418, 1486, 1488, 1491, 1495, 1499, 1508, 1509, 1518, 1533, 1632, 1654, 3006, 3010, 3021, 3026, 3032, 3033, 3037, 3051, 3064, 3075, 3081, 3106, 3113, 3166, 3170, 3184, 3193, 3206
Zero-point energy: 170.0 kcal/mol
Entropy at 298.15 K (vibrations below 60 cm^-1 counted as 60): 468.2 J/(mol K)
Rotational constants (GHz): 1.676, 0.378, 0.352

**CCCCCOC, C6H14O**

Harmonic vibrations (cm^-1): 68, 78, 88, 136, 195, 238, 244, 290, 332, 405, 545, 737, 782, 883, 890, 945, 988, 1049, 1072, 1094, 1146, 1166, 1178, 1195, 1231, 1254, 1276, 1307, 1330, 1336, 1380, 1415, 1416, 1427, 1481, 1482, 1495, 1499, 1506, 1508, 1512, 1518, 1528, 2966, 2991, 3002, 3014, 3023, 3032, 3034, 3044, 3054, 3069, 3089, 3108, 3114, 3138
Zero-point energy: 122.0 kcal/mol
Entropy at 298.15 K (vibrations below 60 cm^-1 counted as 60): 396.2 J/(mol K)
Rotational constants (GHz): 7.009, 0.940, 0.872